Computed conformers (isolated molecules, atoms numbered as in the SMILES, hydrogens last, machine-learned potential, ±0.1 kcal/mol)

C(=N\[C@H]1C[C@H](CCCc2ccccc2)CN1)/c1cc[nH]c1

conformer,shape,relative energy (kcal/mol)
1,C1-N2-C3-C4 122°; C4-C5-C6-C7 172°; C5-C6-C7-C8 179°; C6-C7-C8-C9 63°; C7-C8-C9-C10 -101°,0.00
2,C1-N2-C3-C4 120°; C4-C5-C6-C7 171°; C5-C6-C7-C8 175°; C6-C7-C8-C9 62°; C7-C8-C9-C10 75°,0.12
3,C1-N2-C3-C4 124°; C4-C5-C6-C7 59°; C5-C6-C7-C8 61°; C6-C7-C8-C9 60°; C7-C8-C9-C10 -106°,0.26
4,C1-N2-C3-C4 128°; C4-C5-C6-C7 -180°; C5-C6-C7-C8 -179°; C6-C7-C8-C9 -178°; C7-C8-C9-C10 86°,0.34

C(=N/[C@H]1C[C@H](Cc2nnon2)OCO1)/c1cnc2ccccc2c1

conformer,shape,relative energy (kcal/mol)
1,C1-N2-C3-C4 151°; C4-C5-C6-C7 180°; C5-C6-C7-N8 -57°; N2-C1-C15-C16 -147°; N2 on C3 axial; C6 on C5 equatorial,0.00
2,C1-N2-C3-C4 151°; C4-C5-C6-C7 -66°; C5-C6-C7-N8 -95°; N2-C1-C15-C16 -148°; N2 on C3 axial; C6 on C5 equatorial,0.83
3,C1-N2-C3-C4 102°; C4-C5-C6-C7 64°; C5-C6-C7-N8 73°; N2-C1-C15-C16 147°; N2 on C3 axial; C6 on C5 equatorial,1.10